**Geometry, calculated (gas phase, Å, at the energy minimum)**

**CSc1cc(Cl)cc(P(C)C)c1, C9H12ClPS**

24
C9H12ClPS
C 1.409 1.690 -0.242
C 0.429 1.726 -1.230
H -1.620 -0.644 0.054
H -1.016 -2.690 1.001
S -1.991 0.817 -2.263
H -0.541 1.713 -3.971
C 1.606 -2.134 2.152
H 2.097 0.872 1.605
C 0.225 -0.017 0.965
H 0.541 2.408 -2.058
Cl 2.771 2.752 -0.389
H 1.567 -2.603 1.169
P 0.136 -1.070 2.459
H -2.156 -1.787 2.028
C -1.177 -2.262 1.991
C -1.483 2.003 -3.511
C -0.761 0.011 -0.013
C -0.668 0.880 -1.109
H 2.515 -1.540 2.228
H -1.171 -3.065 2.727
H -1.410 3.007 -3.098
H -2.266 1.986 -4.265
C 1.322 0.849 0.851
H 1.644 -2.905 2.921

Rotational constants (GHz): 0.688, 0.434, 0.276

**ONCc1nnno1, C2H4N4O2**

12
C2H4N4O2
N 1.442 -0.167 -0.795
O 1.028 1.607 0.413
H -2.722 -0.391 -0.791
H -0.629 -1.767 -0.481
O -1.778 -0.264 -0.905
H 0.102 -1.009 1.648
N 2.090 1.894 -0.503
N 2.285 0.858 -1.166
H -0.961 0.388 1.443
C -0.359 -0.346 0.915
C 0.721 0.350 0.149
N -1.220 -1.154 0.073

Rotational constants (GHz): 5.183, 1.406, 1.332

**CN(/C=C/c1cccs1)COC(F)(F)F, C9H10F3NOS**

25
C9H10F3NOS
H -1.695 -1.351 3.330
O -0.218 1.435 -2.393
C -0.148 1.692 -3.699
H -0.610 0.486 1.832
S 0.535 -2.992 1.038
C 0.584 0.053 0.149
N 0.835 1.343 -0.303
C -0.118 -0.277 1.245
C 1.062 1.496 -1.679
F 0.674 0.851 -4.345
H -1.628 -3.951 3.746
C -1.058 -3.445 2.983
H 1.046 -0.716 -0.460
H 1.690 0.689 -2.051
C 0.167 2.439 0.371
F 0.304 2.929 -3.958
C -1.093 -2.042 2.759
H -0.921 2.363 0.298
H 0.486 3.374 -0.082
C -0.284 -1.636 1.727
H 0.451 2.445 1.422
C -0.219 -4.088 2.121
H 1.510 2.465 -1.887
F -1.354 1.577 -4.225
H 0.000 -5.140 2.062

Rotational constants (GHz): 1.164, 0.197, 0.183

**CC(=O)N/C=C/N(C)CP(C)C, C8H17N2OP**

29
C8H17N2OP
P 0.773 -2.552 -0.521
N -2.056 1.977 -0.357
H -2.557 1.297 -0.899
C -2.633 3.193 -0.138
H -4.395 2.476 -1.204
C -3.991 3.386 -0.767
H 2.191 -1.462 1.119
H -3.907 4.146 -1.541
H 2.337 -3.176 -2.269
H -0.781 -0.319 -0.604
H 1.847 1.977 0.574
C 1.777 1.030 1.106
N 1.062 0.069 0.294
H -4.674 3.759 -0.008
H 2.354 -1.436 -1.968
C -0.786 1.650 0.140
O -2.086 4.069 0.508
H 2.784 0.660 1.288
H -0.318 2.462 0.673
C 1.152 -4.048 0.473
H 1.285 1.210 2.072
C 2.323 -2.415 -1.491
H 0.504 -1.478 1.653
C 1.162 -1.300 0.789
H 3.207 -2.532 -0.861
H 2.119 -3.973 0.975
H 1.165 -4.917 -0.183
H 0.374 -4.204 1.219
C -0.232 0.449 -0.072

Rotational constants (GHz): 1.762, 0.279, 0.258

**CC(=O)N/C=C\N(C)CP(C)C, C8H17N2OP**

29
C8H17N2OP
C -3.017 2.177 -0.389
H -3.181 3.228 -0.174
H 1.925 -2.685 -1.563
C -0.529 -0.378 2.099
N -1.113 0.995 -1.315
C 2.177 -0.229 2.807
C 0.905 -2.558 -1.174
C 1.476 -0.625 0.164
P 1.041 -1.296 1.836
H -0.844 -0.489 3.136
H -3.947 1.760 -0.774
H 1.363 0.461 0.180
O -1.872 2.845 -2.383
H -2.749 1.649 0.525
H 3.208 -0.531 2.624
C -1.959 2.062 -1.457
H -1.232 0.349 -0.553
C 0.681 -0.370 -2.072
H 1.975 -0.359 3.869
C -0.138 0.671 -2.251
H 2.537 -0.846 -0.034
H 0.808 -3.148 -0.265
H -0.089 1.323 -3.108
N 0.607 -1.161 -0.889
H -0.420 0.686 1.874
H -1.307 -0.809 1.469
H 2.065 0.826 2.551
H 1.429 -0.616 -2.819
H 0.201 -2.932 -1.914

Rotational constants (GHz): 1.106, 0.446, 0.359

**COc1ccc(-c2cccc(CN(C)C)c2)cc1, C16H19NO**

37
C16H19NO
H 1.857 -0.614 -3.957
H -3.067 2.320 6.267
C 2.676 -1.048 -1.531
C 1.127 -0.120 -3.293
H 3.927 -1.781 0.053
C 0.491 0.733 2.763
C -0.600 -0.005 -4.931
C 0.934 -0.239 0.503
H 0.280 -2.453 -4.320
H -3.316 0.450 2.277
C 3.004 -1.277 -0.197
C -1.378 0.104 1.410
H 0.053 -0.394 -5.728
C 0.011 0.199 1.571
C 1.483 -0.413 -1.859
H -1.780 -0.322 0.501
H 1.558 0.840 2.908
H 3.348 -1.368 -2.318
H -1.625 -0.292 -5.160
C -0.370 1.168 3.770
N -0.235 -0.513 -3.621
H -0.124 -2.330 -2.595
C -2.245 0.529 2.399
C 2.140 -0.878 0.813
H 1.211 0.954 -3.472
C -1.745 1.067 3.586
C 0.622 -0.015 -0.838
H 2.386 -1.083 1.846
O -2.675 1.465 4.495
H -1.607 2.950 5.473
H -0.300 0.485 -1.104
C -2.190 2.053 5.686
H -1.579 1.349 6.255
H -0.535 1.082 -4.933
C -0.375 -1.958 -3.586
H -1.406 -2.229 -3.808
H 0.045 1.586 4.674

Rotational constants (GHz): 0.862, 0.180, 0.156